Geometry and vibrations, computed (gas phase, Å, at the energy minimum):

**C=CC[C@@](N)(O)CC(C)(C)C, C9H19NO**

Frequencies (harmonic, cm-1): 40, 70, 95, 129, 180, 200, 229, 259, 269, 292, 310, 320, 339, 354, 380, 395, 408, 426, 452, 468, 512, 572, 692, 768, 814, 885, 896, 905, 940, 948, 950, 952, 963, 977, 1026, 1028, 1042, 1052, 1082, 1116, 1177, 1223, 1231, 1272, 1290, 1296, 1326, 1335, 1341, 1399, 1401, 1412, 1417, 1442, 1457, 1473, 1483, 1486, 1487, 1488, 1510, 1514, 1519, 1672, 1686, 3015, 3022, 3030, 3036, 3042, 3062, 3097, 3100, 3101, 3102, 3106, 3123, 3139, 3140, 3158, 3236, 3500, 3587, 3776
Zero-point energy: 714 kJ/mol
Entropy at 298.15 K (vibrations below 60 cm^-1 counted as 60): 469.1 J/(mol K)
Rotational constants (GHz): 1.769, 0.652, 0.600

30
C9H19NO
C 1.3976 3.5863 -0.9167
C 0.3746 2.8990 -0.4052
C -0.4826 1.9676 -1.2026
C -0.1210 0.4831 -1.0067
N -0.9806 -0.2768 -1.8731
O 1.2361 0.2865 -1.4256
C -0.2953 0.0923 0.4668
C -0.2155 -1.3784 0.9242
C 1.0025 -2.1102 0.3626
C -1.4909 -2.1589 0.5952
C -0.0885 -1.3425 2.4504
H 1.6382 3.5270 -1.9707
H 2.0064 4.2335 -0.3021
H 0.1572 2.9935 0.6526
H -1.5343 2.0941 -0.9460
H -0.3629 2.1862 -2.2659
H -0.8491 0.0505 -2.8231
H -0.6983 -1.2474 -1.8665
H 1.7705 0.9820 -1.0274
H 0.4753 0.6437 1.0134
H -1.2583 0.4887 0.8023
H 1.9243 -1.5854 0.6127
H 1.0530 -3.1137 0.7895
H 0.9700 -2.2011 -0.7214
H -1.6324 -2.3195 -0.4702
H -1.4531 -3.1374 1.0769
H -2.3723 -1.6342 0.9663
H -0.0681 -2.3552 2.8553
H -0.9320 -0.8161 2.9006
H 0.8293 -0.8372 2.7542

**C=CC[C@@](N)(O)CCC(C)=O, C8H15NO2**

Frequencies (harmonic, cm-1): 12, 40, 80, 94, 104, 144, 191, 238, 246, 277, 309, 359, 395, 444, 445, 458, 477, 535, 553, 604, 665, 753, 782, 858, 888, 915, 926, 934, 966, 977, 1026, 1032, 1053, 1065, 1092, 1133, 1178, 1201, 1224, 1250, 1271, 1313, 1329, 1340, 1378, 1400, 1416, 1442, 1451, 1459, 1474, 1476, 1483, 1487, 1671, 1692, 1766, 3028, 3033, 3047, 3058, 3072, 3083, 3117, 3119, 3140, 3166, 3167, 3233, 3496, 3575, 3753
Zero-point energy: 591 kJ/mol
Entropy at 298.15 K (vibrations below 60 cm^-1 counted as 60): 469.7 J/(mol K)
Rotational constants (GHz): 2.043, 0.577, 0.544

26
C8H15NO2
C -0.7452 3.5420 -1.1566
C -0.9980 2.3089 -1.5935
C 0.0501 1.2608 -1.7940
C -0.1893 -0.0290 -1.0019
N -1.4022 -0.6431 -1.4834
O 0.8985 -0.9229 -1.2480
C -0.3125 0.2711 0.4930
C -0.2345 -0.9547 1.3910
C 1.1731 -1.4120 1.7114
C 1.2921 -2.6405 2.5724
O 2.1564 -0.8249 1.3082
H -1.5357 4.2678 -1.0312
H 0.2625 3.8579 -0.9183
H -2.0168 2.0174 -1.8196
H 0.1030 0.9756 -2.8485
H 1.0300 1.6542 -1.5178
H -1.5539 -1.5214 -1.0033
H -1.2784 -0.8781 -2.4611
H 1.6342 -0.6653 -0.6796
H 0.4852 0.9603 0.7753
H -1.2568 0.7889 0.6495
H -0.7732 -1.8118 0.9785
H -0.7155 -0.7508 2.3518
H 0.6804 -2.5426 3.4686
H 0.9165 -3.5007 2.0166
H 2.3301 -2.8072 2.8406

**C=CC[C@@](N)(O)CCCO, C7H15NO2**

Frequencies (harmonic, cm-1): 62, 79, 94, 116, 186, 233, 250, 304, 333, 348, 384, 410, 428, 468, 490, 541, 547, 664, 690, 750, 855, 867, 896, 910, 932, 945, 964, 1008, 1027, 1042, 1061, 1084, 1122, 1146, 1182, 1231, 1240, 1263, 1303, 1305, 1327, 1364, 1383, 1399, 1415, 1425, 1457, 1467, 1478, 1483, 1486, 1512, 1659, 1691, 3008, 3027, 3034, 3036, 3071, 3086, 3094, 3095, 3140, 3149, 3236, 3486, 3582, 3708, 3787
Zero-point energy: 585 kJ/mol
Entropy at 298.15 K (vibrations below 60 cm^-1 counted as 60): 433.5 J/(mol K)
Rotational constants (GHz): 2.472, 0.759, 0.680

25
C7H15NO2
C 0.8142 3.2165 0.9821
C -0.2868 2.5409 0.6543
C -0.4476 1.7576 -0.6104
C -0.5267 0.2354 -0.4200
N -1.6202 -0.0724 0.4833
O -0.8572 -0.3493 -1.6822
C 0.8513 -0.3155 -0.0335
C 0.9222 -1.7178 0.5690
C 0.5442 -2.8677 -0.3506
O -0.8411 -2.9165 -0.6464
H 0.8821 3.7730 1.9055
H 1.6735 3.2365 0.3242
H -1.1349 2.5616 1.3307
H 0.3811 1.9652 -1.2881
H -1.3724 2.0612 -1.1070
H -1.6641 -1.0752 0.6298
H -1.4784 0.3652 1.3844
H -1.7565 -0.0635 -1.8759
H 1.2753 0.3823 0.6909
H 1.4798 -0.2642 -0.9262
H 1.9536 -1.8789 0.8932
H 0.3066 -1.7744 1.4699
H 1.1314 -2.8135 -1.2733
H 0.7824 -3.8119 0.1371
H -1.0116 -2.1744 -1.2408

**C=CC[C@@](N)(O)C[Si](C)(C)C, C8H19NOSi**

Frequencies (harmonic, cm-1): 47, 60, 78, 114, 117, 160, 165, 178, 186, 199, 219, 225, 229, 253, 274, 314, 338, 372, 414, 433, 516, 559, 616, 677, 680, 685, 704, 709, 719, 781, 812, 829, 862, 867, 882, 905, 914, 938, 956, 1008, 1031, 1059, 1087, 1135, 1210, 1232, 1281, 1284, 1290, 1292, 1319, 1330, 1362, 1385, 1442, 1456, 1460, 1464, 1467, 1474, 1478, 1481, 1488, 1655, 1689, 3007, 3022, 3024, 3026, 3037, 3070, 3090, 3102, 3103, 3107, 3109, 3111, 3122, 3137, 3174, 3231, 3481, 3572, 3825
Zero-point energy: 683 kJ/mol
Entropy at 298.15 K (vibrations below 60 cm^-1 counted as 60): 517.6 J/(mol K)
Rotational constants (GHz): 1.889, 0.461, 0.453

30
C8H19NOSi
C 1.3696 3.3478 2.5910
C 1.8451 2.2224 2.0570
C 1.0785 0.9410 1.9967
C 0.6868 0.5445 0.5641
N -0.1024 1.5518 -0.1284
O 1.9197 0.4150 -0.1260
C -0.0802 -0.7776 0.5638
Si -0.8204 -1.3845 -1.0636
C -2.4335 -0.5133 -1.4317
C -1.1605 -3.2098 -0.8363
C 0.3431 -1.1573 -2.5111
H 1.9524 4.2576 2.6045
H 0.3853 3.3810 3.0413
H 2.8315 2.2157 1.6104
H 1.6771 0.1269 2.4106
H 0.1660 1.0235 2.5902
H 0.2812 2.4721 0.0583
H -1.0545 1.5487 0.2165
H 1.7060 0.3908 -1.0625
H -0.9018 -0.7178 1.2877
H 0.5988 -1.5459 0.9420
H -3.1114 -0.5528 -0.5770
H -2.2642 0.5321 -1.6879
H -2.9406 -0.9882 -2.2734
H -0.2375 -3.7637 -0.6588
H -1.6388 -3.6326 -1.7214
H -1.8219 -3.3858 0.0137
H -0.0638 -1.6516 -3.3952
H 1.3259 -1.5889 -2.3160
H 0.4645 -0.1011 -2.7586